# Bond dissociation enthalpies, computed (isolated molecules, 298.15 K, ±0.5 kcal/mol)

## CC1CCN(CO)CC1

bond: radicals formed; bond dissociation enthalpy (kcal/mol)
C-C: [CH3] + OCN1CC[CH]CC1; 89.6
C-N: CC1CC[N]CC1 + [CH2]O; 82.5
C-O: [CH2]N1CCC(C)CC1 + [OH]; 90.2
C-H: [CH2]C1CCN(CO)CC1 + [H]; 102.1
C-H: C[C]1CCN(CO)CC1 + [H]; 97.4
C-H: CC1[CH]CN(CO)CC1 + [H]; 100.7
C-H: CC1C[CH]N(CO)CC1 + [H]; 91.5
C-H: CC1CCN([CH]O)CC1 + [H]; 94.7
O-H: CC1CCN(C[O])CC1 + [H]; 104.7

## NC(=O)CC(=O)F

C-N: [NH2] + O=[C]CC(=O)F; 102.3
C-C: N[C]=O + [CH2]C(=O)F; 82.5
C-C: [CH2]C(N)=O + O=[C]F; 92.3
C-F: NC(=O)C[C]=O + [F]; 121.3
N-H: [NH]C(=O)CC(=O)F + [H]; 114.7
C-H: NC(=O)[CH]C(=O)F + [H]; 93.2